Computed bond strengths (isolated molecules, 298.15 K, some bonds left out, from a machine-learned potential, ±0.03 eV)

CN(c1ncn[nH]1)C1COC2COCCC2C1:

bond,radicals formed,bond dissociation enthalpy (eV)
C-H,CN(c1n[c]n[nH]1)C1COC2COCCC2C1 + hydrogen atom ([H]),5.204
C-N,C[N]C1COC2COCCC2C1 + [c]1ncn[nH]1,4.565
C-H,CN(c1ncn[nH]1)C1[CH]C2CCOCC2OC1 + hydrogen atom ([H]),4.390
C-H,CN(c1ncn[nH]1)C1COC2CO[CH]CC2C1 + hydrogen atom ([H]),4.364
C-H,CN(c1ncn[nH]1)C1COC2COC[CH]C2C1 + hydrogen atom ([H]),4.351
C-H,CN(c1ncn[nH]1)C1COC2[CH]OCCC2C1 + hydrogen atom ([H]),4.345
C-H,CN(c1ncn[nH]1)C1COC2COCC[C]2C1 + hydrogen atom ([H]),4.234
C-H,CN(c1ncn[nH]1)C1[CH]OC2COCCC2C1 + hydrogen atom ([H]),4.229
C-H,CN(c1ncn[nH]1)C1CO[C]2COCCC2C1 + hydrogen atom ([H]),4.180
C-H,CN([C]1COC2COCCC2C1)c1ncn[nH]1 + hydrogen atom ([H]),4.158
C-H,[CH2]N(c1ncn[nH]1)C1COC2COCCC2C1 + hydrogen atom ([H]),4.045
N-H,CN(C1=NC=N[N]1)C1COC2COCCC2C1 + hydrogen atom ([H]),3.818
C-N,methyl radical ([CH3]) + c1n[nH]c([N]C2COC3COCCC3C2)n1,3.022

CN(c1ncno1)C1CC(C(O)c2ccncn2)N1:

bond,radicals formed,bond dissociation enthalpy (eV)
C-H,CN(c1n[c]no1)C1CC(C(O)c2ccncn2)N1 + hydrogen atom ([H]),5.134
C-H,CN(c1ncno1)C1CC(C(O)c2[c]cncn2)N1 + hydrogen atom ([H]),5.015
C-N,C[N]C1CC(C(O)c2ccncn2)N1 + [c]1ncno1,4.892
C-H,CN(c1ncno1)C1CC(C(O)c2ccn[c]n2)N1 + hydrogen atom ([H]),4.803
C-H,CN(c1ncno1)C1CC(C(O)c2c[c]ncn2)N1 + hydrogen atom ([H]),4.722
O-H,CN(c1ncno1)C1CC(C([O])c2ccncn2)N1 + hydrogen atom ([H]),4.670
C-H,CN(c1ncno1)C1[CH]C(C(O)c2ccncn2)N1 + hydrogen atom ([H]),4.518
C-C,CN(c1ncno1)C1CC([CH]O)N1 + [c]1ccncn1,4.287
N-H,CN(c1ncno1)C1CC(C(O)c2ccncn2)[N]1 + hydrogen atom ([H]),4.279
C-H,[CH2]N(c1ncno1)C1CC(C(O)c2ccncn2)N1 + hydrogen atom ([H]),4.209
C-H,CN(c1ncno1)C1C[C](C(O)c2ccncn2)N1 + hydrogen atom ([H]),4.185
C-H,CN([C]1CC(C(O)c2ccncn2)N1)c1ncno1 + hydrogen atom ([H]),4.055
C-O,CN(c1ncno1)C1CC([CH]c2ccncn2)N1 + hydroxyl radical ([OH]),3.938
C-N,C[N]c1ncno1 + OC(c1ccncn1)C1C[CH]N1,3.519
C-N,methyl radical ([CH3]) + OC(c1ccncn1)C1CC([N]c2ncno2)N1,3.497
C-H,CN(c1ncno1)C1CC([C](O)c2ccncn2)N1 + hydrogen atom ([H]),3.488
C-C,CN(c1ncno1)C1C[CH]N1 + O[CH]c1ccncn1,3.036